**Computed bond dissociation enthalpies (isolated molecules, 298.15 K, ±0.02 eV)**

CSc1ccncc1C1CC1:

| bond | radicals formed | bond dissociation enthalpy (eV) |
| --- | --- | --- |
| C-S | methyl radical, [CH3] + [S]c1ccncc1C1CC1 | 2.953 |
| C-S | C[S] + [c]1ccncc1C1CC1 | 3.582 |
| C-C | CSc1[c]cncc1 + [CH]1CC1 | 4.735 |
| C-H | [CH2]Sc1ccncc1C1CC1 + hydrogen atom, [H] | 4.061 |
| C-H | CSc1[c]cncc1C1CC1 + hydrogen atom, [H] | 4.828 |
| C-H | CSc1c[c]ncc1C1CC1 + hydrogen atom, [H] | 4.657 |
| C-H | CSc1ccn[c]c1C1CC1 + hydrogen atom, [H] | 4.640 |
| C-H | CSc1ccncc1[C]1CC1 + hydrogen atom, [H] | 4.155 |
| C-H | CSc1ccncc1C1[CH]C1 + hydrogen atom, [H] | 4.548 |

CSc1ccncc1Cl:

| bond | radicals formed | bond dissociation enthalpy (eV) |
| --- | --- | --- |
| C-S | methyl radical, [CH3] + [S]c1ccncc1Cl | 3.036 |
| C-S | C[S] + Clc1[c]ccnc1 | 3.725 |
| C-Cl | CSc1[c]cncc1 + chlorine atom, [Cl] | 4.046 |
| C-H | [CH2]Sc1ccncc1Cl + hydrogen atom, [H] | 4.135 |
| C-H | CSc1[c]cncc1Cl + hydrogen atom, [H] | 4.929 |
| C-H | CSc1c[c]ncc1Cl + hydrogen atom, [H] | 4.694 |
| C-H | CSc1ccn[c]c1Cl + hydrogen atom, [H] | 4.698 |

CSc1ccncc1F:

| bond | radicals formed | bond dissociation enthalpy (eV) |
| --- | --- | --- |
| C-S | methyl radical, [CH3] + Fc1cnccc1[S] | 3.046 |
| C-S | C[S] + Fc1[c]ccnc1 | 3.770 |
| C-F | CSc1[c]cncc1 + fluorine atom, [F] | 5.316 |
| C-H | [CH2]Sc1ccncc1F + hydrogen atom, [H] | 4.145 |
| C-H | CSc1[c]cncc1F + hydrogen atom, [H] | 4.934 |
| C-H | CSc1c[c]ncc1F + hydrogen atom, [H] | 4.705 |
| C-H | CSc1ccn[c]c1F + hydrogen atom, [H] | 4.681 |

CSc1ccncc1N(C)C:

| bond | radicals formed | bond dissociation enthalpy (eV) |
| --- | --- | --- |
| C-S | methyl radical, [CH3] + CN(C)c1cnccc1[S] | 2.975 |
| C-S | C[S] + CN(C)c1[c]ccnc1 | 3.672 |
| C-N | CSc1[c]cncc1 + C[N]C | 4.050 |
| C-N | C[N]c1cnccc1SC + methyl radical, [CH3] | 3.071 |
| C-H | [CH2]Sc1ccncc1N(C)C + hydrogen atom, [H] | 4.121 |
| C-H | CSc1[c]cncc1N(C)C + hydrogen atom, [H] | 4.847 |
| C-H | CSc1c[c]ncc1N(C)C + hydrogen atom, [H] | 4.656 |
| C-H | CSc1ccn[c]c1N(C)C + hydrogen atom, [H] | 4.590 |
| C-H | [CH2]N(C)c1cnccc1SC + hydrogen atom, [H] | 3.990 |